Enthalpies of isomers (calculated, gas phase, 298.15 K)

C7H9BO3 (±2 kJ/mol):

| isomer | relative enthalpy (kJ/mol) |
| --- | --- |
| OB(O)COc1ccccc1 | 74.9 |
| OCOB(O)c1ccccc1 | 70.8 |
| COc1ccc(B(O)O)cc1 | 68.7 |
| COc1ccccc1B(O)O | 55.7 |
| OCc1ccc(B(O)O)cc1 | 46.4 |
| OCc1cccc(B(O)O)c1 | 46.0 |
| OCc1ccccc1B(O)O | 45.1 |
| Cc1cccc(O)c1B(O)O | 10.7 |
| Cc1ccc(B(O)O)c(O)c1 | 7.0 |
| Cc1ccc(O)c(B(O)O)c1 | 0.0 |

C8H14OSi (±0.8 kJ/mol):

| isomer | relative enthalpy (kJ/mol) |
| --- | --- |
| C=CC/C=C\OCC(=C)[SiH3] | 1.1 |
| C=CC/C=C/OCC(=C)[SiH3] | 0.0 |

C5H10BF2NO3 (±2 kJ/mol):

| isomer | relative enthalpy (kJ/mol) |
| --- | --- |
| N[C@@]1(B(O)O)CO[C@@H](C(F)F)C1 | 74.8 |
| CN(CC(F)F)C(=O)CB(O)O | 0.0 |

C8H9BrClN (±2 kJ/mol):

| isomer | relative enthalpy (kJ/mol) |
| --- | --- |
| CN(C)c1cccc(Br)c1Cl | 86.0 |
| Cl[C@@H](CCBr)c1ccncc1 | 27.7 |
| ClC[C@@H](Br)Cc1ccncc1 | 24.7 |
| Nc1ccc([C@@H](Cl)CBr)cc1 | 0.4 |
| Nc1ccc([C@@H](Br)CCl)cc1 | 0.0 |